Distorted molecules: computed forces (eV/Å, ±0.009) and positions (Å); atoms in the order of the SMILES, hydrogens last

**O=C(O)C/C=C/C=C\C=C/B(O)O**

Energy above the relaxed shape: 1.633 eV

Forces:
O1 -0.539 -3.849 2.427
C2 -0.016 2.634 -1.116
O3 0.421 1.359 -1.184
C4 2.737 0.974 0.182
C5 0.835 4.156 0.706
C6 0.101 -3.856 -1.425
C7 -4.137 3.260 3.006
C8 2.981 -6.197 -2.943
C9 -1.899 3.741 1.967
C10 5.197 -0.483 -2.862
B11 -1.441 2.421 0.950
O12 2.768 2.396 -1.140
O13 -0.549 0.212 0.727
H14 -0.127 -0.266 0.151
H15 -2.169 -1.717 0.548
H16 -0.057 -0.121 -1.298
H17 -1.204 -2.019 0.081
H18 0.232 0.938 0.235
H19 0.649 0.422 -0.227
H20 -0.134 3.150 0.748
H21 0.148 -1.485 -0.439
H22 -2.294 -2.179 0.793
H23 -1.676 -2.391 0.637
H24 0.172 -1.101 -0.521

Positions:
O1 3.256 -3.889 -0.586
C2 3.215 -2.973 -1.294
O3 4.326 -2.274 -1.525
C4 1.960 -2.376 -1.907
C5 1.771 -1.009 -1.436
C6 0.717 -0.521 -0.708
C7 0.550 0.798 -0.354
C8 -0.620 1.381 0.372
C9 -1.728 0.522 0.749
C10 -2.871 1.017 1.466
B11 -3.072 2.429 1.894
O12 -4.223 2.754 2.642
O13 -2.253 3.496 1.564
H14 5.063 -2.676 -1.059
H15 1.181 -2.972 -1.636
H16 2.121 -2.361 -2.952
H17 2.566 -0.172 -1.648
H18 -0.043 -1.311 -0.521
H19 1.315 1.496 -0.589
H20 -0.571 2.357 0.603
H21 -1.693 -0.497 0.537
H22 -3.534 0.294 1.700
H23 -4.757 2.050 2.854
H24 -2.542 4.331 1.998

Bond to hydrogen, length, relaxed length, force on H away from its neighbour:
O3–H14 0.960 0.966 0.087
C4–H15 1.018 1.086 2.812
C4–H16 1.057 1.092 1.272
C5–H17 1.174 1.085 -2.270
C6–H18 1.112 1.083 -0.785
C7–H19 1.062 1.084 0.795
C8–H20 1.004 1.080 3.227
C9–H21 1.041 1.084 1.547
C10–H22 1.008 1.087 3.254
O12–H23 0.909 0.957 2.986
O13–H24 0.984 0.960 -1.214

**C=C/C=C(/O)C(=O)C#N**

Energy above the relaxed shape: 1.077 eV

Forces:
C1 0.196 -0.217 -0.160
C2 1.910 -3.021 -2.249
C3 0.137 -0.219 -0.160
C4 -0.018 -0.031 -0.010
O5 0.002 0.010 0.002
C6 0.002 0.046 0.027
O7 0.000 -0.012 -0.009
C8 -0.008 -0.134 -0.082
N9 -0.085 -0.095 -0.058
H10 -0.049 -0.017 -0.010
H11 -0.030 0.026 0.021
H12 -2.090 3.645 2.680
H13 0.039 0.025 0.011
H14 -0.006 -0.007 -0.003

Positions:
C1 1.915 1.603 0.879
C2 1.154 0.653 0.316
C3 -0.280 0.667 0.472
C4 -1.218 -0.186 -0.005
O5 -2.518 0.050 0.283
C6 -1.038 -1.388 -0.824
O7 -2.006 -2.045 -1.165
C8 0.292 -1.829 -1.246
N9 1.317 -2.227 -1.606
H10 1.475 2.400 1.465
H11 2.989 1.599 0.765
H12 1.773 -0.360 -0.433
H13 -0.682 1.485 1.062
H14 -3.028 -0.657 -0.138

Bond to hydrogen, length, relaxed length, force on H away from its neighbour:
C1–H10 1.083 1.083 0.002
C1–H11 1.080 1.080 -0.032
C2–H12 1.404 1.079 -4.982
C3–H13 1.086 1.086 0.010
O5–H14 0.968 0.968 0.010